A relaxed molecule: computed positions (Å); atoms in no particular order

atom,x (Å),y (Å),z (Å)
S1,0.285,1.902,-1.151
H2,1.645,-2.409,-0.660
H3,1.077,-1.519,0.757
H4,2.220,-0.766,-0.359
C5,1.358,-1.426,-0.290
C6,-0.217,0.467,-0.587
Br7,-0.080,1.848,2.554
H8,0.497,-0.751,-2.157
H9,-0.656,-1.545,-1.068
C10,-1.424,1.397,1.227
H11,-1.553,2.276,0.605
H12,-2.313,1.112,1.772
O13,-1.034,0.284,0.477
C14,0.198,-0.870,-1.120

Bonds of each atom but hydrogen, with their lengths:
S1: C6 1.622
C5: H2 1.089, H3 1.088, H4 1.088, C14 1.531
C6: S1 1.622, O13 1.354, C14 1.498
Br7: C10 1.942
C10: Br7 1.942, H11 1.085, H12 1.081, O13 1.398
O13: C6 1.354, C10 1.398
C14: C5 1.531, C6 1.498, H8 1.086, H9 1.090

Double bond: S1=C6

SMILES: CCC(=S)OCBr

Atoms in the order of the SMILES: C5, C14, C6, S1, O13, C10, Br7